## Electron affinities of radicals, calculated (gas phase, 298.15 K, from a machine-learned potential, ±0.03 eV)

radical	anion	electron affinity (eV)
NC(=O)c1cccc(CO)c1C([O])=O	NC(=O)c1cccc(CO)c1C(=O)[O-]	4.644